Electron affinities of radicals (computed, isolated molecules, 298.15 K, ±0.4 kcal/mol):

| radical | anion | electron affinity (kcal/mol) |
| --- | --- | --- |
| [CH2]S(=O)(=O)C=CCBr | [CH2-]S(=O)(=O)C=CCBr | 58.8 |
| [NH]CC#CCO | [NH-]CC#CCO | 26.8 |
| NCC#CC[O] | NCC#CC[O-] | 49.1 |